Heats of reaction (computed, gas phase, 298.15 K, ±0.5 to 1 kcal/mol):

reaction: type | heat of reaction (kcal/mol) | ΔG (kcal/mol) | log10 K
- C1COOO1 + chlorine, ClCl ⇌ ClC1COOO1 + hydrogen chloride, Cl: chlorination of a saturated carbon | -30.9 | -30.2 | 22.1
- O=C(O)C1CCCN(C(F)F)c2ncnnc21 + methane, C ⇌ CC1CCCN(C(F)F)c2ncnnc21 + formic acid, O=CO: exchange of groups with methane | 6.8 | 4.4 | -3.2
- O=C(O)C1CCCN(C(F)F)c2ncnnc21 + methylamine, CN ⇌ CNC(=O)C1CCCN(C(F)F)c2ncnnc21 + water, O: condensation of the acid with methylamine | -11.5 | -11.0 | 8.1
- O=C(O)C1CCCN(C(F)F)c2ncnnc21 ⇌ FC(F)N1CCCCc2nncnc21 + carbon dioxide, O=C=O: loss of carbon dioxide | -9.2 | -20.6 | 15.1
- O=C(O)C1CCCN(C(F)F)c2ncnnc21 + chlorine, ClCl ⇌ O=C(O)C1CCC(Cl)N(C(F)F)c2ncnnc21 + hydrogen chloride, Cl: chlorination of a saturated carbon | -31.1 | -30.5 | 22.4
- O=C(O)C1CCCN(C(F)F)c2ncnnc21 + methanol, CO ⇌ COC(=O)C1CCCN(C(F)F)c2ncnnc21 + water, O: esterification with methanol | -6.6 | -5.7 | 4.2
- O=C(O)C1CCCN(C(F)F)c2ncnnc21 + chlorine, ClCl ⇌ O=C(O)C1CCCN(C(F)F)c2nc(Cl)nnc21 + hydrogen chloride, Cl: chlorination of the aromatic ring | -29.8 | -29.4 | 21.6
- O=C(O)C1CCCN(C(F)F)c2ncnnc21 + nitric acid, O[N+](=O)[O-] ⇌ O=C(O)C1CCCN(C(F)F)c2nc([N+](=O)[O-])nnc21 + water, O: nitration of the aromatic ring with nitric acid | -24.0 | -22.9 | 16.8
- O=C(O)C1CCCN(C(F)F)c2ncnnc21 + chlorine, ClCl ⇌ O=C(O)C1(Cl)CCCN(C(F)F)c2ncnnc21 + hydrogen chloride, Cl: chlorination of a saturated carbon | -24.9 | -24.2 | 17.8
- CC(=O)NN1CC1c1ccc(C#N)cc1 + water, O ⇌ CC(=O)NN1CC1c1ccc(C(N)=O)cc1: addition of water to the C≡N bond | -17.0 | -5.6 | 4.1
- CC(=O)NN1CC1c1ccc(C#N)cc1 + chlorine, ClCl ⇌ CC(=O)NN1CC1c1ccc(C#N)c(Cl)c1 + hydrogen chloride, Cl: chlorination of the aromatic ring | -27.2 | -26.5 | 19.5
- CC(=O)NN1CC1c1ccc(C#N)cc1 + chlorine, ClCl ⇌ CC(=O)NN1CC1(Cl)c1ccc(C#N)cc1 + hydrogen chloride, Cl: chlorination of a saturated carbon | -26.7 | -25.6 | 18.8
- CC(=O)NN1CC1c1ccc(C#N)cc1 + methane, C ⇌ hydrogen cyanide, C#N + CC(=O)NN1CC1c1ccc(C)cc1: exchange of groups with methane | 9.6 | 8.4 | -6.1
- CC(=O)NN1CC1c1ccc(C#N)cc1 + chlorine, ClCl ⇌ N#Cc1ccc(C2CN2NC(=O)CCl)cc1 + hydrogen chloride, Cl: chlorination of a saturated carbon | -26.0 | -24.8 | 18.2
- CC(=O)NN1CC1c1ccc(C#N)cc1 + chlorine, ClCl ⇌ CC(=O)NN1CC1c1ccc(C#N)cc1Cl + hydrogen chloride, Cl: chlorination of the aromatic ring | -28.6 | -27.9 | 20.4
- CC(=O)NN1CC1c1ccc(C#N)cc1 + water, O ⇌ acetic acid, CC(=O)O + N#Cc1ccc(C2CN2N)cc1: hydrolysis of the C(=O)-N bond | 1.0 | -0.8 | 0.6
- CC(=O)NN1CC1c1ccc(C#N)cc1 + nitric acid, O[N+](=O)[O-] ⇌ CC(=O)NN1CC1c1ccc(C#N)cc1[N+](=O)[O-] + water, O: nitration of the aromatic ring with nitric acid | -26.7 | -25.0 | 18.3